# Conformers of COC(=O)CNS(=O)(=O)c1cccc(C2CC2)c1, computed (isolated molecules, atoms numbered as in the SMILES, hydrogens last, ±0.1 kcal/mol)

conformer,shape,ΔE (kcal/mol)
1,C1-O2-C3-O4 -1°; O2-C3-C5-N6 170°; C3-C5-N6-S7 155°; C5-N6-S7-O8 -160°; N6-S7-C10-C11 76°,0.00
2,C1-O2-C3-O4 -1°; O2-C3-C5-N6 171°; C3-C5-N6-S7 154°; C5-N6-S7-O8 -161°; N6-S7-C10-C11 76°,0.27
3,C1-O2-C3-O4 1°; O2-C3-C5-N6 25°; C3-C5-N6-S7 -176°; C5-N6-S7-O8 -50°; N6-S7-C10-C11 -93°,1.05
4,C1-O2-C3-O4 -1°; O2-C3-C5-N6 170°; C3-C5-N6-S7 153°; C5-N6-S7-O8 -158°; N6-S7-C10-C11 81°,1.21
5,C1-O2-C3-O4 -1°; O2-C3-C5-N6 -23°; C3-C5-N6-S7 177°; C5-N6-S7-O8 51°; N6-S7-C10-C11 94°,1.21